Conformers of FC(F)(F)O[C@H]1[C@H]2CCN[C@H]21 (computed, isolated molecules, atoms numbered as in the SMILES, hydrogens last, machine-learned potential, ±0.1 kcal/mol):

conformer	shape	ΔE (kcal/mol)
1	F1-C2-O5-C6 -57°; C2-O5-C6-C7 -156°	0.00
2	F1-C2-O5-C6 -180°; C2-O5-C6-C7 90°	0.36
3	F1-C2-O5-C6 61°; C2-O5-C6-C7 -162°	1.33
4	F1-C2-O5-C6 -178°; C2-O5-C6-C7 96°	1.44
5	F1-C2-O5-C6 -65°; C2-O5-C6-C7 -162°	4.13